# Deprotonation enthalpies, computed (isolated molecules, 298.15 K, ±0.5 kcal/mol)

## C=Cc1ncc[nH]1

ion formed	atom	deprotonation enthalpy (kcal/mol)
C=Cc1ncc[n-]1	N	345.4

## CC(=O)Nc1c[nH]c(Br)n1

ion formed	atom	deprotonation enthalpy (kcal/mol)
CC(=O)Nc1c[n-]c(Br)n1	N	333.5
CC(=O)[N-]c1c[nH]c(Br)n1	N	349.7
[CH2-]C(=O)Nc1c[nH]c(Br)n1	C	369.4

## CC(=O)Nc1c[nH]c(C#N)n1

ion formed	atom	deprotonation enthalpy (kcal/mol)
CC(=O)Nc1c[n-]c(C#N)n1	N	325.7
CC(=O)[N-]c1c[nH]c(C#N)n1	N	343.4
[CH2-]C(=O)Nc1c[nH]c(C#N)n1	C	363.2